**Calculated reaction thermochemistry (gas phase, 298.15 K, from a machine-learned potential, ±0.03 eV)**

reaction: ΔH (eV), Gibbs energy of reaction (eV)
C=C(C=Cc1ccc(Cl)cc1)CCO + C=CC=C ⇌ C=C(CCO)C1CC=CCC1c1ccc(Cl)cc1: -1.361, -0.725
C=C(C=Cc1ccc(Cl)cc1)[N+](=O)[O-] + [H][H] ⇌ C=C(CCc1ccc(Cl)cc1)[N+](=O)[O-]: -1.161, -0.765
C=C(C=Cc1ccc(F)cc1)CC(=O)O + [H][H] ⇌ CC(C=Cc1ccc(F)cc1)CC(=O)O: -1.129, -0.769